Bond dissociation enthalpies (calculated, isolated molecules, 298.15 K, ±0.6 kcal/mol):

C=CC(OC=CBr)C(C)=O:

bond: radicals formed | bond dissociation enthalpy (kcal/mol)
C-C: [CH]=C (vinyl radical) + CC(=O)[CH]OC=CBr | 88.3
C-O: C=C[CH]C(C)=O + [O]C=CBr | 41.7
C-O: C=CC([O])C(C)=O + [CH]=CBr | 96.9
C-Br: [CH]=COC(C=C)C(C)=O + [Br] (bromine atom) | 79.8
C-C: C=C[CH]OC=CBr + C[C]=O (acetyl radical) | 67.0
C-C: C=CC([C]=O)OC=CBr + [CH3] (methyl radical) | 86.5
C-H: [CH]=CC(OC=CBr)C(C)=O + [H] (hydrogen atom) | 112.1
C-H: C=[C]C(OC=CBr)C(C)=O + [H] (hydrogen atom) | 111.2
C-H: C=C[C](OC=CBr)C(C)=O + [H] (hydrogen atom) | 78.5
C-H: C=CC(O[C]=CBr)C(C)=O + [H] (hydrogen atom) | 107.8
C-H: C=CC(OC=[C]Br)C(C)=O + [H] (hydrogen atom) | 110.5
C-H: [CH2]C(=O)C(C=C)OC=CBr + [H] (hydrogen atom) | 95.9

C=CC(OC=CBr)c1ccc(C)cc1:

C-C: [CH]=C (vinyl radical) + Cc1ccc([CH]OC=CBr)cc1 | 86.7
C-O: C=C[CH]c1ccc(C)cc1 + [O]C=CBr | 40.1
C-O: C=CC([O])c1ccc(C)cc1 + [CH]=CBr | 99.4
C-Br: [CH]=COC(C=C)c1ccc(C)cc1 + [Br] (bromine atom) | 80.2
C-C: C=C[CH]OC=CBr + Cc1cc[c]cc1 | 87.8
C-C: C=CC(OC=CBr)c1cc[c]cc1 + [CH3] (methyl radical) | 103.6
C-H: [CH]=CC(OC=CBr)c1ccc(C)cc1 + [H] (hydrogen atom) | 111.9
C-H: C=[C]C(OC=CBr)c1ccc(C)cc1 + [H] (hydrogen atom) | 110.1
C-H: C=C[C](OC=CBr)c1ccc(C)cc1 + [H] (hydrogen atom) | 78.0
C-H: C=CC(O[C]=CBr)c1ccc(C)cc1 + [H] (hydrogen atom) | 106.6
C-H: C=CC(OC=[C]Br)c1ccc(C)cc1 + [H] (hydrogen atom) | 110.2
C-H: C=CC(OC=CBr)c1[c]cc(C)cc1 + [H] (hydrogen atom) | 112.6
C-H: C=CC(OC=CBr)c1c[c]c(C)cc1 + [H] (hydrogen atom) | 112.5
C-H: [CH2]c1ccc(C(C=C)OC=CBr)cc1 + [H] (hydrogen atom) | 89.5

C=CC(OC=CC#N)OC(F)(F)F:

C-C: [CH]=C (vinyl radical) + N#CC=CO[CH]OC(F)(F)F | 103.1
C-O: C=C[CH]OC(F)(F)F + N#CC=C[O] | 51.8
C-O: C=CC([O])OC(F)(F)F + [CH]=CC#N | 102.4
C-C: [CH]=COC(C=C)OC(F)(F)F + [C]#N | 134.9
C-O: C=C[CH]OC=CC#N + [O]C(F)(F)F | 84.2
C-O: C=CC([O])OC=CC#N + F[C](F)F | 101.5
C-F: C=CC(OC=CC#N)O[C](F)F + [F] (fluorine atom) | 127.9
C-H: [CH]=CC(OC=CC#N)OC(F)(F)F + [H] (hydrogen atom) | 112.5
C-H: C=[C]C(OC=CC#N)OC(F)(F)F + [H] (hydrogen atom) | 111.8
C-H: C=C[C](OC=CC#N)OC(F)(F)F + [H] (hydrogen atom) | 88.5
C-H: C=CC(O[C]=CC#N)OC(F)(F)F + [H] (hydrogen atom) | 111.7
C-H: C=CC(OC=[C]C#N)OC(F)(F)F + [H] (hydrogen atom) | 109.5